Computed heats of reaction (gas phase, 298.15 K, machine-learned potential, ±0.03 eV)

| reaction | type | ΔH (eV) | Gibbs energy of reaction (eV) | log10 K |
| --- | --- | --- | --- | --- |
| CN1CCC(Cl)(C(=O)O)C1 + Cl → CN1CCC(C(=O)O)C1 + ClCl | reverse of the chlorination of a saturated carbon | 1.165 | 1.133 | -19.2 |
| FC(F)(F)C1CCN(CCl)C1 + Cl → CN1CCC(C(F)(F)F)C1 + ClCl | reverse of the chlorination of a saturated carbon | 1.446 | 1.423 | -24.0 |
| CC1CCN(C)C1 + NC=O → CN1CCC(C(N)=O)C1 + C | reverse of the exchange of groups with methane | -0.466 | -0.352 | 5.9 |
| CN1CCC(C=NO)C1 + O → CN1CCC(C=O)C1 + NO | reverse of the oxime formation | 0.561 | 0.491 | -8.3 |
| CN1CC(CN)CC1Cl + Cl → CN1CCC(CN)C1 + ClCl | reverse of the chlorination of a saturated carbon | 1.638 | 1.631 | -27.6 |
| CN1CCC(F)C1Cl + Cl → CN1CCC(F)C1 + ClCl | reverse of the chlorination of a saturated carbon | 1.564 | 1.548 | -26.2 |